# Bond dissociation enthalpies (calculated, gas phase, 298.15 K, some bonds left out, ±0.5 kcal/mol)

## COC(=O)C1CCC(NC(C)=O)C1

| bond | radicals formed | bond dissociation enthalpy (kcal/mol) |
| --- | --- | --- |
| C-O | [CH3] + CC(=O)NC1CCC(C([O])=O)C1 | 89.1 |
| C-O | C[O] + CC(=O)NC1CCC([C]=O)C1 | 102.0 |
| C-C | CO[C]=O + CC(=O)NC1C[CH]CC1 | 93.6 |
| C-N | COC(=O)C1C[CH]CC1 + CC([NH])=O | 96.9 |
| C-N | COC(=O)C1CCC([NH])C1 + C[C]=O | 99.6 |
| C-C | COC(=O)C1CCC(N[C]=O)C1 + [CH3] | 88.4 |
| C-H | COC(=O)[C]1CCC(NC(C)=O)C1 + [H] | 92.4 |
| C-H | COC(=O)C1[CH]CC(NC(C)=O)C1 + [H] | 97.1 |
| C-H | COC(=O)C1C[CH]C(NC(C)=O)C1 + [H] | 98.8 |
| C-H | COC(=O)C1CC[C](NC(C)=O)C1 + [H] | 95.4 |
| N-H | COC(=O)C1CCC([N]C(C)=O)C1 + [H] | 110.1 |
| C-H | [CH2]C(=O)NC1CCC(C(=O)OC)C1 + [H] | 98.3 |
| C-H | COC(=O)C1[CH]C(NC(C)=O)CC1 + [H] | 100.1 |

## COC(=O)C1CCC([N+](=O)[O-])C1

| bond | radicals formed | bond dissociation enthalpy (kcal/mol) |
| --- | --- | --- |
| C-O | [CH3] + [O]C(=O)C1CCC([N+](=O)[O-])C1 | 88.3 |
| C-O | C[O] + O=[C]C1CCC([N+](=O)[O-])C1 | 101.1 |
| C-C | CO[C]=O + O=[N+]([O-])C1C[CH]CC1 | 91.6 |
| C-H | [CH2]OC(=O)C1CCC([N+](=O)[O-])C1 + [H] | 99.7 |
| C-H | COC(=O)[C]1CCC([N+](=O)[O-])C1 + [H] | 90.5 |
| C-H | COC(=O)C1[CH]CC([N+](=O)[O-])C1 + [H] | 98.0 |
| C-H | COC(=O)C1C[CH]C([N+](=O)[O-])C1 + [H] | 97.8 |
| C-H | COC(=O)C1CC[C]([N+](=O)[O-])C1 + [H] | 93.2 |
| C-H | COC(=O)C1[CH]C([N+](=O)[O-])CC1 + [H] | 98.2 |
| C-N | COC(=O)C1C[CH]CC1 + O=[N+][O-] | 61.0 |

## COC1CCC(N(C)C)C1

| bond | radicals formed | bond dissociation enthalpy (kcal/mol) |
| --- | --- | --- |
| C-O | [CH3] + CN(C)C1CCC([O])C1 | 83.0 |
| C-O | C[O] + CN(C)C1C[CH]CC1 | 83.9 |
| C-N | COC1C[CH]CC1 + C[N]C | 77.1 |
| C-N | C[N]C1CCC(OC)C1 + [CH3] | 78.2 |
| C-H | [CH2]OC1CCC(N(C)C)C1 + [H] | 95.2 |
| C-H | CO[C]1CCC(N(C)C)C1 + [H] | 93.9 |
| C-H | COC1[CH]CC(N(C)C)C1 + [H] | 97.0 |
| C-H | COC1C[CH]C(N(C)C)C1 + [H] | 97.9 |
| C-H | COC1CC[C](N(C)C)C1 + [H] | 90.3 |
| C-H | [CH2]N(C)C1CCC(OC)C1 + [H] | 92.7 |
| C-H | COC1[CH]C(N(C)C)CC1 + [H] | 98.8 |

## COC1CCC(NC(C)=O)C1

| bond | radicals formed | bond dissociation enthalpy (kcal/mol) |
| --- | --- | --- |
| C-O | [CH3] + CC(=O)NC1CCC([O])C1 | 82.9 |
| C-O | C[O] + CC(=O)NC1C[CH]CC1 | 85.5 |
| C-N | COC1C[CH]CC1 + CC([NH])=O | 95.4 |
| C-N | COC1CCC([NH])C1 + C[C]=O | 98.0 |
| C-C | COC1CCC(N[C]=O)C1 + [CH3] | 87.5 |
| C-H | [CH2]OC1CCC(NC(C)=O)C1 + [H] | 96.2 |
| C-H | CO[C]1CCC(NC(C)=O)C1 + [H] | 95.7 |
| C-H | COC1[CH]CC(NC(C)=O)C1 + [H] | 96.7 |
| C-H | COC1C[CH]C(NC(C)=O)C1 + [H] | 97.4 |
| C-H | COC1CC[C](NC(C)=O)C1 + [H] | 93.9 |
| N-H | COC1CCC([N]C(C)=O)C1 + [H] | 108.1 |
| C-H | [CH2]C(=O)NC1CCC(OC)C1 + [H] | 98.8 |
| C-H | COC1[CH]C(NC(C)=O)CC1 + [H] | 99.8 |